**Geometry (computed, isolated molecules, Å, at the energy minimum)**

CSc1nc(C2CC2)cs1, C7H9NS2

19
CSc1nc(C2CC2)cs1
H -0.9156 -3.2154 -0.4291
C -2.0764 0.7052 0.8098
C 2.9234 1.4162 0.2429
H -3.0280 0.7577 1.3156
H 2.3840 1.5449 1.1759
C -0.4930 -1.0785 -0.1488
H -2.9791 1.0830 -1.1863
C -2.0474 0.8986 -0.6744
H -2.6478 -1.1817 -0.2027
N 0.6174 -0.2639 -0.0289
H 3.8776 1.9353 0.2845
H 2.3264 1.7895 -0.5829
S 3.3262 -0.3177 -0.0127
C -0.2207 -2.4016 -0.3150
H -1.2236 1.0577 1.3691
C 1.7097 -0.9648 -0.1060
H -1.1758 1.3794 -1.0912
C -1.8362 -0.4772 -0.0946
S 1.4791 -2.6669 -0.3254

Rotational constants (GHz): 1.506, 0.733, 0.515

CSc1nc(Cc2ccccc2)cs1, C11H11NS2

25
CSc1nc(Cc2ccccc2)cs1
C -2.0167 1.7712 -1.0335
C -3.2286 -0.3371 -2.1840
H 0.4527 1.2085 2.4706
C -0.0369 0.5812 1.7265
H 0.1046 3.4531 1.1439
C 0.5606 -1.5207 0.4643
N -1.5627 0.8790 -0.2038
H -2.2433 -0.7753 -2.3102
H 1.1555 -3.2645 -0.6304
H 4.3083 -0.6031 0.5122
H -3.6343 -0.6140 -1.2163
H -0.8061 -0.0013 2.2356
S -3.1331 1.4528 -2.3338
C 0.9727 -0.3482 1.0972
C -0.6991 1.4572 0.7063
H 2.6587 0.8802 1.5919
H 3.5613 -2.6829 -0.6048
C 3.2594 -0.8640 0.4956
C 1.4879 -2.3574 -0.1454
H -3.8929 -0.6642 -2.9800
S -1.4314 3.3819 -0.7748
C 2.8405 -2.0313 -0.1319
C -0.5135 2.7957 0.5568
H -0.4924 -1.7680 0.4429
C 2.3286 -0.0290 1.1053

Rotational constants (GHz): 0.940, 0.324, 0.266